Computed isomers of C10H17N4O3P (isolated molecules, 298.15 K, from a machine-learned potential, ±0.3 kcal/mol)

isomer: enthalpy above the lowest of these (kcal/mol)
CP(C)[C@@H]1CCCC[C@@H]1OC(=O)Nc1nnon1: 0.0
CP(C)[C@@H]1CCCC[C@H]1OC(=O)Nc1nnon1: 0.5